Electron affinities of radicals, computed (gas phase, 298.15 K, machine-learned potential, ±0.5 kcal/mol)

radical: anion; electron affinity (kcal/mol)
C=CCC1[N]C1C: C=CCC1[N-]C1C; 24.8
CC(C)C1NC1C[NH]: CC(C)C1NC1C[NH-]; 27.1
CC(C)C1[N]C1CN: CC(C)C1[N-]C1CN; 27.4
C=CC1[N]C1C1CCC1: C=CC1[N-]C1C1CCC1; 29.3
CC(C)C1[N]C1C(F)F: CC(C)C1[N-]C1C(F)F; 37.1
CC(=O)NC1[N]C1C: CC(=O)NC1[N-]C1C; 39.1
CC(=O)C1[N]C1CF: CC(=O)C1[N-]C1CF; 39.4
[CH2]C(=O)NC1NC1C: [CH2-]C(=O)NC1NC1C; 40.1
C=CC1[N]C1CO: C=CC1[N-]C1CO; 40.4
C=C(C)C1[N]C1SC: C=C(C)C1[N-]C1SC; 41.2
CC(=O)[C]1NC1CF: CC(=O)[C-]1NC1CF; 42.7
CC1NC1[CH]C(=O)O: CC1NC1[CH-]C(=O)O; 43.4
C=CC1N[C]1C#N: C=CC1N[C-]1C#N; 44.1
C=CC1[N]C1C#N: C=CC1[N-]C1C#N; 48.3
[CH2]C(=O)OC1NC1F: [CH2-]C(=O)OC1NC1F; 52.5
[CH2]C(=O)C1NC1CF: [CH2-]C(=O)C1NC1CF; 54.0
C=CC1NC1C[O]: C=CC1NC1C[O-]; 57.2
CC(=O)[N]C1NC1C: CC(=O)[N-]C1NC1C; 61.5
CC(=O)OC1[N]C1F: CC(=O)OC1[N-]C1F; 63.7
CC1NC1CC([O])=O: CC1NC1CC(=O)[O-]; 85.4